Molecules in contact (calculated, gas phase, best geometry found, against the relaxed molecules far apart, ±0.1 kcal/mol):

pair	energy gained on contact (kcal/mol)	closest contact
C[N+](C)(C)C with S=C=S	4.9	H···C 2.78 Å
C#CC/C=C/P with c1cc[nH]c1	6.3	C···H 2.53 Å
NCC(=O)NO with CC#N	8.5	H···N 2.33 Å
F with NC(N)=O	13.8	H···O 1.59 Å
C#CC[C@@H](C)Cl with c1cnc[nH]1	5.2	H···N 2.52 Å
CC(=S)C=O with CSC	5.2	H···H 2.72 Å
N[C@@H]1CO1 with CCl	5.0	O···H 2.32 Å
CS[C@@H](O)Cl with FC(F)F	4.0	O···H 2.42 Å